# Conformers, calculated (isolated molecules, atoms numbered as in the SMILES, hydrogens last, ±0.1 kcal/mol)

## C=C[C@H](S/C=C/Br)C(F)F

| conformer | shape | relative energy (kcal/mol) |
| --- | --- | --- |
| 1 | C1-C2-C3-S4 -113°; C2-C3-S4-C5 60°; C3-S4-C5-C6 135°; C2-C3-C8-F9 -61° | 0.00 |
| 2 | C1-C2-C3-S4 115°; C2-C3-S4-C5 -58°; C3-S4-C5-C6 -143°; C2-C3-C8-F9 -58° | 0.23 |
| 3 | C1-C2-C3-S4 112°; C2-C3-S4-C5 154°; C3-S4-C5-C6 -131°; C2-C3-C8-F9 -61° | 0.35 |
| 4 | C1-C2-C3-S4 -116°; C2-C3-S4-C5 70°; C3-S4-C5-C6 -178°; C2-C3-C8-F9 -60° | 0.64 |
| 5 | C1-C2-C3-S4 -119°; C2-C3-S4-C5 162°; C3-S4-C5-C6 -175°; C2-C3-C8-F9 -177° | 1.03 |

## C#CC/C=C/OCN(C)C

| conformer | shape | relative energy (kcal/mol) |
| --- | --- | --- |
| 1 | C2-C3-C4-C5 -119°; C4-C5-O6-C7 0°; C5-O6-C7-N8 -179°; O6-C7-N8-C9 -64° | 0.00 |
| 2 | C2-C3-C4-C5 1°; C4-C5-O6-C7 172°; C5-O6-C7-N8 180°; O6-C7-N8-C9 -64° | 1.29 |
| 3 | C2-C3-C4-C5 -122°; C4-C5-O6-C7 -165°; C5-O6-C7-N8 -174°; O6-C7-N8-C9 -65° | 1.87 |
| 4 | C2-C3-C4-C5 -1°; C4-C5-O6-C7 9°; C5-O6-C7-N8 -75°; O6-C7-N8-C9 -63° | 1.89 |
| 5 | C2-C3-C4-C5 121°; C4-C5-O6-C7 1°; C5-O6-C7-N8 100°; O6-C7-N8-C9 61° | 2.12 |